## Geometry and vibrations (calculated, gas phase, Å, at the energy minimum)

### C[C@H]1C[C@H](Br)[C@@H]1O[C@@H]1CNC[C@H]2CCCC[C@H]21, C14H24BrNO

41
C[C@H]1C[C@H](Br)[C@@H]1O[C@@H]1CNC[C@H]2CCCC[C@H]21
C -3.61 1.14 2.36
C -2.16 0.99 2.74
C -1.78 0.27 4.05
C -0.57 -0.35 3.33
Br 1.02 0.74 3.54
C -1.32 -0.06 2.00
O -0.64 0.37 0.86
C -0.43 -0.63 -0.14
C 0.51 -1.73 0.34
N 1.88 -1.28 0.58
C 2.42 -0.61 -0.60
C 1.57 0.56 -1.09
C 2.16 1.25 -2.32
C 2.03 0.40 -3.59
C 0.58 0.00 -3.83
C 0.02 -0.74 -2.63
C 0.13 0.10 -1.36
H -4.12 1.85 3.01
H -3.70 1.51 1.33
H -4.13 0.19 2.43
H -1.63 1.94 2.68
H -1.57 0.88 4.93
H -2.50 -0.50 4.31
H -0.27 -1.37 3.56
H -1.94 -0.94 1.78
H -1.41 -1.08 -0.39
H 0.12 -2.17 1.26
H 0.53 -2.52 -0.40
H 1.88 -0.63 1.36
H 2.54 -1.36 -1.38
H 3.42 -0.25 -0.35
H 1.53 1.29 -0.27
H 3.20 1.50 -2.13
H 1.63 2.19 -2.48
H 2.42 0.96 -4.44
H 2.65 -0.50 -3.50
H -0.01 0.90 -4.01
H 0.50 -0.61 -4.73
H 0.56 -1.69 -2.51
H -1.03 -1.00 -2.80
H -0.49 0.99 -1.50

Harmonic vibrations (cm^-1): 19, 54, 70, 88, 98, 147, 163, 176, 198, 213, 249, 250, 289, 290, 322, 354, 365, 396, 433, 450, 474, 522, 545, 579, 598, 623, 710, 736, 775, 805, 808, 848, 860, 874, 882, 897, 920, 924, 929, 934, 989, 999, 1001, 1015, 1029, 1055, 1070, 1071, 1096, 1104, 1113, 1121, 1147, 1161, 1176, 1182, 1186, 1192, 1212, 1221, 1230, 1242, 1260, 1270, 1274, 1287, 1292, 1316, 1321, 1332, 1340, 1355, 1364, 1371, 1380, 1383, 1387, 1391, 1403, 1409, 1417, 1420, 1433, 1483, 1486, 1487, 1490, 1495, 1502, 1502, 1505, 1510, 1524, 2966, 2978, 3012, 3014, 3017, 3023, 3027, 3028, 3032, 3034, 3037, 3055, 3062, 3067, 3074, 3076, 3078, 3080, 3085, 3104, 3111, 3134, 3142, 3502
Zero-point energy: 231.0 kcal/mol
Entropy at 298.15 K (vibrations below 60 cm^-1 counted as 60): 540.1 J/(mol K)
Rotational constants (GHz): 0.640, 0.220, 0.187

### C#CC[C@H]1C(=O)NC(=O)[C@H]1CC(C)=O, C10H11NO3

25
C#CC[C@H]1C(=O)NC(=O)[C@H]1CC(C)=O
C -1.77 -2.29 0.92
C -0.79 -2.06 0.25
C 0.36 -1.72 -0.58
C 0.14 -0.45 -1.42
C -1.08 -0.67 -2.31
O -1.19 -1.48 -3.20
N -2.07 0.19 -1.88
C -1.69 1.01 -0.83
O -2.42 1.74 -0.22
C -0.19 0.83 -0.64
C 0.22 0.94 0.81
C 1.72 1.03 0.99
C 2.22 1.26 2.39
O 2.48 0.92 0.04
H -2.63 -2.51 1.50
H 1.25 -1.59 0.04
H 0.56 -2.55 -1.26
H 1.02 -0.32 -2.05
H -3.01 0.16 -2.23
H 0.27 1.67 -1.18
H -0.14 0.09 1.40
H -0.24 1.82 1.25
H 1.83 0.49 3.05
H 3.30 1.26 2.40
H 1.85 2.22 2.75

Harmonic vibrations (cm^-1): 32, 42, 66, 91, 101, 105, 146, 151, 236, 252, 254, 303, 347, 411, 426, 470, 536, 553, 622, 632, 639, 645, 653, 664, 713, 773, 803, 835, 849, 904, 908, 967, 996, 1006, 1038, 1101, 1180, 1189, 1195, 1209, 1225, 1269, 1291, 1326, 1344, 1358, 1375, 1387, 1396, 1416, 1464, 1475, 1483, 1486, 1768, 1800, 1843, 2176, 3043, 3047, 3052, 3062, 3088, 3107, 3116, 3119, 3166, 3460, 3625
Zero-point energy: 122.7 kcal/mol
Entropy at 298.15 K (vibrations below 60 cm^-1 counted as 60): 494.8 J/(mol K)
Rotational constants (GHz): 0.994, 0.521, 0.486

### C#CC[C@H]1C(=O)NC(=O)[C@@H]1CC(C)=O, C10H11NO3

25
C#CC[C@H]1C(=O)NC(=O)[C@@H]1CC(C)=O
C 1.38 2.33 2.32
C 1.24 2.31 1.13
C 1.06 2.24 -0.32
C 0.17 1.06 -0.73
C -0.00 1.02 -2.24
O -0.30 1.94 -2.95
N 0.26 -0.27 -2.66
C 0.59 -1.14 -1.64
O 0.76 -2.33 -1.76
C 0.73 -0.32 -0.36
C 0.09 -1.03 0.82
C -1.37 -1.36 0.61
C -2.06 -2.12 1.70
O -1.94 -1.03 -0.41
H 1.51 2.38 3.38
H 2.03 2.14 -0.80
H 0.61 3.16 -0.69
H -0.83 1.19 -0.31
H 0.12 -0.57 -3.61
H 1.80 -0.24 -0.17
H 0.19 -0.42 1.72
H 0.62 -1.97 1.03
H -1.90 -1.64 2.67
H -1.63 -3.12 1.77
H -3.12 -2.20 1.49

Harmonic vibrations (cm^-1): 31, 36, 70, 82, 107, 115, 140, 156, 215, 250, 263, 307, 340, 390, 456, 459, 493, 569, 598, 628, 631, 646, 656, 658, 702, 752, 788, 817, 877, 921, 939, 973, 990, 1030, 1072, 1090, 1149, 1194, 1197, 1207, 1252, 1256, 1302, 1325, 1352, 1372, 1378, 1381, 1394, 1410, 1448, 1474, 1485, 1486, 1771, 1799, 1843, 2175, 3040, 3044, 3045, 3051, 3088, 3090, 3105, 3117, 3166, 3460, 3626
Zero-point energy: 122.6 kcal/mol
Entropy at 298.15 K (vibrations below 60 cm^-1 counted as 60): 495.7 J/(mol K)
Rotational constants (GHz): 0.764, 0.658, 0.447